A distorted molecule: calculated positions (Å) and forces (eV/Å, ±0.009); atoms in the order of the SMILES, hydrogens last

C#CCCOC(=O)/C=C/C:

Energy above the relaxed shape: 1.67 eV

atom x y z Fx Fy Fz
C1 -1.14 1.95 -4.74 -0.17 0.05 -1.73
C2 -1.05 1.84 -3.57 0.06 -0.06 4.10
C3 -0.95 1.73 -2.06 -1.36 -5.78 -4.33
C4 -0.25 0.35 -1.71 1.40 8.32 3.32
O5 -0.32 0.43 -0.24 1.06 -1.19 -1.35
C6 0.34 -0.62 0.27 0.17 -2.44 -1.17
O7 0.78 -1.56 -0.41 -0.53 1.88 0.89
C8 0.35 -0.59 1.70 -0.29 1.27 2.78
C9 0.85 -1.50 2.54 1.00 -2.06 -1.89
C10 0.89 -1.53 4.03 3.79 -0.71 -2.51
H11 -1.26 2.00 -5.77 -0.01 0.08 -0.82
H12 -1.90 1.69 -1.61 -1.45 0.04 0.29
H13 -0.47 2.48 -1.69 3.22 4.56 2.23
H14 0.74 0.38 -2.05 1.37 -0.34 -0.24
H15 -0.78 -0.34 -2.06 -3.76 -5.68 -2.42
H16 -0.10 0.30 2.18 0.08 -0.19 -0.42
H17 1.30 -2.41 1.99 -0.59 1.25 0.98
H18 1.97 -1.57 4.36 -1.19 -0.10 -0.30
H19 0.41 -2.37 4.36 -1.07 -2.28 0.95
H20 0.46 -0.73 4.43 -1.73 3.36 1.62

Bond to hydrogen, length, relaxed length, force on H away from its neighbour:
C1–H11 1.04 1.06 0.82
C3–H12 1.05 1.09 1.43
C3–H13 0.96 1.09 6.01
C4–H14 1.05 1.09 1.36
C4–H15 0.94 1.09 7.21
C8–H16 1.11 1.08 -0.37
C9–H17 1.15 1.09 -1.68
C10–H18 1.13 1.09 -1.22
C10–H19 1.02 1.09 2.68
C10–H20 0.99 1.08 4.11